# Reaction energies, computed (gas phase, 298.15 K, ±0.8 kcal/mol)

reaction: reaction enthalpy (kcal/mol), ΔG (kcal/mol)
C=CCC(=O)NCOc1ccccc1 + Br ⇌ CC(Br)CC(=O)NCOc1ccccc1: -19.4, -7.8
C=CCC(=O)NCOc1ccccc1 + [H][H] ⇌ CCCC(=O)NCOc1ccccc1: -29.9, -21.1
C=CCC(=O)NCOc1ccccc1 + C ⇌ C=CCC + O=CNCOc1ccccc1: 11.4, 8.5
C=CCC(=O)NCOc1ccccc1 + O[N+](=O)[O-] ⇌ C=CCC(=O)NCOc1cccc([N+](=O)[O-])c1 + O: -29.0, -27.5